# Conformers (computed, isolated molecules, atoms numbered as in the SMILES, hydrogens last, ±0.1 kcal/mol)

## CO/C(Cc1ccc(C(F)(F)F)cc1)=N\CCl

| conformer | shape | energy above the lowest (kcal/mol) |
| --- | --- | --- |
| 1 | C1-O2-C3-C4 -6°; O2-C3-C4-C5 -74°; C3-C4-C5-C6 146°; C7-C8-C9-F10 31°; C3-N15-C16-Cl17 78° | 0.00 |
| 2 | C1-O2-C3-C4 -11°; O2-C3-C4-C5 -73°; C3-C4-C5-C6 135°; C7-C8-C9-F10 -154°; C3-N15-C16-Cl17 -78° | 0.70 |
| 3 | C1-O2-C3-C4 6°; O2-C3-C4-C5 76°; C3-C4-C5-C6 -135°; C7-C8-C9-F10 23°; C3-N15-C16-Cl17 -172° | 1.11 |

## C=C[P@H]C[Si](C)(C)C

| conformer | shape | energy above the lowest (kcal/mol) |
| --- | --- | --- |
| 1 | C1-C2-P3-C4 -131°; C2-P3-C4-Si5 -166°; P3-C4-Si5-C6 -58° | 0.00 |
| 2 | C1-C2-P3-C4 114°; C2-P3-C4-Si5 -167°; P3-C4-Si5-C6 -58° | 0.41 |
| 3 | C1-C2-P3-C4 -137°; C2-P3-C4-Si5 85°; P3-C4-Si5-C6 -60° | 0.53 |
| 4 | C1-C2-P3-C4 112°; C2-P3-C4-Si5 87°; P3-C4-Si5-C6 -174° | 0.89 |
| 5 | C1-C2-P3-C4 120°; C2-P3-C4-Si5 -91°; P3-C4-Si5-C6 -61° | 1.08 |

## CC(=O)[C@H]1C[C@H](Cc2ccccc2)CO1

| conformer | shape | energy above the lowest (kcal/mol) |
| --- | --- | --- |
| 1 | C1-C2-C4-C5 -130°; C5-C6-C7-C8 -178°; C6-C7-C8-C9 -78° | 0.00 |
| 2 | C1-C2-C4-C5 -140°; C5-C6-C7-C8 -178°; C6-C7-C8-C9 -79° | 0.03 |
| 3 | C1-C2-C4-C5 -138°; C5-C6-C7-C8 -178°; C6-C7-C8-C9 -76° | 0.20 |
| 4 | C1-C2-C4-C5 -122°; C5-C6-C7-C8 66°; C6-C7-C8-C9 -98° | 0.29 |
| 5 | C1-C2-C4-C5 -132°; C5-C6-C7-C8 64°; C6-C7-C8-C9 79° | 0.33 |